Reaction thermochemistry, calculated (gas phase, 298.15 K, ±0.04 eV)

{"reaction": "CC(=O)CC=NCc1ccc(C(F)(F)F)cc1 + hydrogen cyanide, C#N → CC(O)(C#N)CC=NCc1ccc(C(F)(F)F)cc1", "type": "addition of hydrogen cyanide to the carbonyl group", "reaction_enthalpy_ev": -0.310}
{"reaction": "NCC(CCF)c1ccc(C(F)(F)F)cc1 + nitric acid, O[N+](=O)[O-] → NCC(CCF)c1ccc(C(F)(F)F)cc1[N+](=O)[O-] + water, O", "type": "nitration of the aromatic ring with nitric acid", "reaction_enthalpy_ev": -1.077}
{"reaction": "CC(=O)OCCC(C)C1CC1 + hydrogen, [H][H] → CCCC(C)CCOC(C)=O", "type": "opening of the three-membered ring with hydrogen", "reaction_enthalpy_ev": -1.505}
{"reaction": "COC(=O)CC(O)(OC)OC + methane, C → CCC(=O)OC + COC(O)OC", "type": "exchange of groups with methane", "reaction_enthalpy_ev": 0.357}
{"reaction": "O=C(CCCl)N=COc1ccccc1 + water, O → O=C(CCO)N=COc1ccccc1 + hydrogen chloride, Cl", "type": "exchange of chlorine for hydroxyl", "reaction_enthalpy_ev": 0.176}
{"reaction": "CC(C)(C)C1CC(c2ccccc2)CO1 + chlorine, ClCl → CC(C)(C)C1CC(c2ccccc2Cl)CO1 + hydrogen chloride, Cl", "type": "chlorination of the aromatic ring", "reaction_enthalpy_ev": -1.302}